## Bonds broken and formed (calculated, isolated molecules, 298.15 K, bond dissociation enthalpies in kcal/mol, machine-learned potential, ±0.6 kcal/mol)

CC(C)c1cccc(S(C)(=O)=O)n1 + hydrogen sulfide (S) → methanethiol (CS) + CCc1cccc(S(C)(=O)=O)n1: ΔH 6.2 kcal/mol
  broken: C-C in CC(C)c1cccc(S(C)(=O)=O)n1 77.4, S-H in hydrogen sulfide (S) 90.9
  formed: C-S in methanethiol (CS) 74.4, C-H in CCc1cccc(S(C)(=O)=O)n1 87.7

CCc1cccc(C(C)(C)C)n1 + hydrogen bromide (Br) → CCc1cccc(Br)n1 + isobutane (CC(C)C): ΔH 8.4 kcal/mol
  broken: C-C in CCc1cccc(C(C)(C)C)n1 95.6, Br-H in hydrogen bromide (Br) 87.2
  formed: C-Br in CCc1cccc(Br)n1 77.6, C-H in isobutane (CC(C)C) 96.8

CCc1cccc(C(C)C)n1 + hydrogen bromide (Br) → bromoethane (CCBr) + 2-isopropylpyridine (CC(C)c1ccccn1): ΔH 8.0 kcal/mol
  broken: C-C in CCc1cccc(C(C)C)n1 98.5, Br-H in hydrogen bromide (Br) 87.2
  formed: C-Br in bromoethane (CCBr) 70.9, C-H in 2-isopropylpyridine (CC(C)c1ccccn1) 106.8

CCc1cccc(C(F)(F)F)n1 + water (O) → CCc1cccc(O)n1 + fluoroform (FC(F)F): ΔH 1.7 kcal/mol
  broken: C-C in CCc1cccc(C(F)(F)F)n1 104.4, O-H in water (O) 118.6
  formed: C-O in CCc1cccc(O)n1 114.7, C-H in fluoroform (FC(F)F) 106.6